## Enthalpies of homolysis (computed, gas phase, 298.15 K, from a machine-learned potential, ±0.5 kcal/mol)

### CC1CC(=O)N(CN)C1

bond	radicals formed	enthalpy of homolysis (kcal/mol)
C-H	[CH2]C1CC(=O)N(CN)C1 + hydrogen atom, [H]	101.7
N-H	CC1CC(=O)N(C[NH])C1 + hydrogen atom, [H]	101.2
C-H	C[C]1CC(=O)N(CN)C1 + hydrogen atom, [H]	96.3
C-H	CC1[CH]C(=O)N(CN)C1 + hydrogen atom, [H]	95.4
C-H	CC1[CH]N(CN)C(=O)C1 + hydrogen atom, [H]	92.4
C-N	CC1C[N]C(=O)C1 + [CH2]N	90.5
C-H	CC1CC(=O)N([CH]N)C1 + hydrogen atom, [H]	90.2
C-C	methyl radical, [CH3] + NCN1C[CH]CC1=O	88.2
C-N	[CH2]N1CC(C)CC1=O + amino radical, [NH2]	81.2

### CC1CC(=O)N(O)C1

bond	radicals formed	enthalpy of homolysis (kcal/mol)
C-H	[CH2]C1CC(=O)N(O)C1 + hydrogen atom, [H]	102.0
C-H	C[C]1CC(=O)N(O)C1 + hydrogen atom, [H]	97.0
C-H	CC1[CH]C(=O)N(O)C1 + hydrogen atom, [H]	94.7
C-H	CC1[CH]N(O)C(=O)C1 + hydrogen atom, [H]	93.5
C-C	methyl radical, [CH3] + O=C1C[CH]CN1O	89.0
O-H	CC1CC(=O)N([O])C1 + hydrogen atom, [H]	79.8
N-O	CC1C[N]C(=O)C1 + hydroxyl radical, [OH]	69.8

### CC1CNC(=O)C1

bond	radicals formed	enthalpy of homolysis (kcal/mol)
N-H	CC1C[N]C(=O)C1 + hydrogen atom, [H]	108.0
C-H	[CH2]C1CNC(=O)C1 + hydrogen atom, [H]	101.7
C-H	C[C]1CNC(=O)C1 + hydrogen atom, [H]	96.2
C-H	CC1[CH]C(=O)NC1 + hydrogen atom, [H]	95.9
C-H	CC1[CH]NC(=O)C1 + hydrogen atom, [H]	93.1
C-C	methyl radical, [CH3] + O=C1C[CH]CN1	88.1